# Conformers, calculated (isolated molecules, atoms numbered as in the SMILES, hydrogens last, ±0.4 kJ/mol)

## NC(=O)c1cccc(/C=C\CCO)c1

{"conformer": "1", "shape": "H15-N1-C2-O3 178°; N1-C2-C4-C5 -180°; C7-C8-C9-C10 142°; C9-C10-C11-C12 111°; C10-C11-C12-O13 -64°", "relative_energy_kj_per_mol": 0.0}
{"conformer": "2", "shape": "H15-N1-C2-O3 -8°; N1-C2-C4-C5 24°; C7-C8-C9-C10 132°; C9-C10-C11-C12 115°; C10-C11-C12-O13 -69°; hydrogen bond O13-H···O3 2.26 Å", "relative_energy_kj_per_mol": 4.5}
{"conformer": "3", "shape": "H15-N1-C2-O3 -7°; N1-C2-C4-C5 -166°; C7-C8-C9-C10 146°; C9-C10-C11-C12 96°; C10-C11-C12-O13 -152°; hydrogen bond N1-H···O13 2.30 Å", "relative_energy_kj_per_mol": 6.6}
{"conformer": "4", "shape": "H15-N1-C2-O3 -160°; N1-C2-C4-C5 20°; C7-C8-C9-C10 -40°; C9-C10-C11-C12 111°; C10-C11-C12-O13 -61°", "relative_energy_kj_per_mol": 7.6}

## NC(=O)c1cccc(/C=C/OC(F)(F)F)c1

{"conformer": "1", "shape": "H17-N1-C2-O3 -160°; N1-C2-C4-C5 18°; C7-C8-C9-C10 162°; C9-C10-O11-C12 170°; C10-O11-C12-F13 -60°", "relative_energy_kj_per_mol": 0.0}
{"conformer": "2", "shape": "H17-N1-C2-O3 -160°; N1-C2-C4-C5 19°; C7-C8-C9-C10 -164°; C9-C10-O11-C12 -167°; C10-O11-C12-F13 -61°", "relative_energy_kj_per_mol": 0.1}
{"conformer": "3", "shape": "H17-N1-C2-O3 9°; N1-C2-C4-C5 -20°; C7-C8-C9-C10 20°; C9-C10-O11-C12 -169°; C10-O11-C12-F13 179°", "relative_energy_kj_per_mol": 0.6}
{"conformer": "4", "shape": "H17-N1-C2-O3 -10°; N1-C2-C4-C5 -158°; C7-C8-C9-C10 -156°; C9-C10-O11-C12 -171°; C10-O11-C12-F13 -60°", "relative_energy_kj_per_mol": 1.4}
{"conformer": "5", "shape": "H17-N1-C2-O3 159°; N1-C2-C4-C5 161°; C7-C8-C9-C10 20°; C9-C10-O11-C12 -168°; C10-O11-C12-F13 59°", "relative_energy_kj_per_mol": 1.5}

## NC(=O)c1cccc(/C=C\OC(F)(F)F)c1

{"conformer": "1", "shape": "H17-N1-C2-O3 162°; N1-C2-C4-C5 165°; C7-C8-C9-C10 -175°; C9-C10-O11-C12 -179°; C10-O11-C12-F13 60°", "relative_energy_kj_per_mol": 0.0}
{"conformer": "2", "shape": "H17-N1-C2-O3 8°; N1-C2-C4-C5 162°; C7-C8-C9-C10 -170°; C9-C10-O11-C12 171°; C10-O11-C12-F13 -61°", "relative_energy_kj_per_mol": 0.0}
{"conformer": "3", "shape": "H17-N1-C2-O3 -10°; N1-C2-C4-C5 18°; C7-C8-C9-C10 -2°; C9-C10-O11-C12 177°; C10-O11-C12-F13 59°", "relative_energy_kj_per_mol": 0.7}
{"conformer": "4", "shape": "H17-N1-C2-O3 160°; N1-C2-C4-C5 -20°; C7-C8-C9-C10 6°; C9-C10-O11-C12 167°; C10-O11-C12-F13 179°", "relative_energy_kj_per_mol": 0.9}
{"conformer": "5", "shape": "H17-N1-C2-O3 -9°; N1-C2-C4-C5 17°; C7-C8-C9-C10 1°; C9-C10-O11-C12 169°; C10-O11-C12-F13 179°", "relative_energy_kj_per_mol": 0.9}

## N/C=C/c1cccc(-c2ccco2)c1

{"conformer": "1", "shape": "H15-N1-C2-C3 17°; C2-C3-C4-C5 164°; C7-C8-C9-C10 4°", "relative_energy_kj_per_mol": 0.0}
{"conformer": "2", "shape": "H15-N1-C2-C3 149°; C2-C3-C4-C5 -18°; C7-C8-C9-C10 -1°", "relative_energy_kj_per_mol": 0.4}
{"conformer": "3", "shape": "H15-N1-C2-C3 149°; C2-C3-C4-C5 -17°; C7-C8-C9-C10 177°", "relative_energy_kj_per_mol": 0.5}
{"conformer": "4", "shape": "H15-N1-C2-C3 148°; C2-C3-C4-C5 159°; C7-C8-C9-C10 176°", "relative_energy_kj_per_mol": 0.7}

## N/C=C\c1cccc(-c2ccco2)c1

{"conformer": "1", "shape": "H15-N1-C2-C3 -24°; C2-C3-C4-C5 147°; C7-C8-C9-C10 -180°", "relative_energy_kj_per_mol": 0.0}
{"conformer": "2", "shape": "H15-N1-C2-C3 154°; C2-C3-C4-C5 33°; C7-C8-C9-C10 1°", "relative_energy_kj_per_mol": 1.1}
{"conformer": "3", "shape": "H15-N1-C2-C3 154°; C2-C3-C4-C5 -43°; C7-C8-C9-C10 0°", "relative_energy_kj_per_mol": 6.9}

## N/C=C/c1cccc(-c2cccs2)c1

{"conformer": "1", "shape": "H15-N1-C2-C3 18°; C2-C3-C4-C5 164°; C7-C8-C9-C10 29°", "relative_energy_kj_per_mol": 0.0}
{"conformer": "2", "shape": "H15-N1-C2-C3 -149°; C2-C3-C4-C5 17°; C7-C8-C9-C10 30°", "relative_energy_kj_per_mol": 0.5}
{"conformer": "3", "shape": "H15-N1-C2-C3 17°; C2-C3-C4-C5 -16°; C7-C8-C9-C10 150°", "relative_energy_kj_per_mol": 0.6}
{"conformer": "4", "shape": "H15-N1-C2-C3 -152°; C2-C3-C4-C5 -9°; C7-C8-C9-C10 26°", "relative_energy_kj_per_mol": 1.0}